Calculated bond dissociation enthalpies (isolated molecules, 298.15 K, machine-learned potential, ±0.02 eV)

NC1=CC(=O)OC1=O

| bond | radicals formed | bond dissociation enthalpy (eV) |
| --- | --- | --- |
| C-H | NC1=[C]C(=O)OC1=O + [H] | 5.218 |
| C-N | [NH2] + O=C1[C]=CC(=O)O1 | 5.139 |
| N-H | [NH]C1=CC(=O)OC1=O + [H] | 4.225 |

ONc1cnnnc1

| bond | radicals formed | bond dissociation enthalpy (eV) |
| --- | --- | --- |
| C-H | ONc1[c]nnnc1 + [H] | 4.583 |
| C-N | [NH]O + [c]1cnnnc1 | 3.644 |
| N-H | O[N]c1cnnnc1 + [H] | 3.342 |
| O-H | [O]Nc1cnnnc1 + [H] | 3.260 |
| N-O | [OH] + [NH]c1cnnnc1 | 2.344 |